# Dissociation curves, computed (gas phase, molecules kept rigid in the shapes that they have in contact, zero with the same shapes far apart, from a machine-learned potential, ±0.4 kJ/mol)

## N#CCCBr and C#C, Br···C

| distance (Å) | interaction energy (kJ/mol) |
| --- | --- |
| 3.75 | -11 |
| 3.95 | -16 |
| 4.15 | -17 |
| 4.35 | -16 |
| 4.55 | -15 |
| 4.85 | -12 |
| 5.15 | -9 |
| 5.65 | -6 |
| 6.15 | -3 |
| 7.15 | -1 |
| 8.15 | 0 |
| 10.15 | 0 |

## CCS(C)(=O)=O and Br, O···Br

| distance (Å) | interaction energy (kJ/mol) |
| --- | --- |
| 2.88 | -12 |
| 3.08 | -26 |
| 3.28 | -29 |
| 3.48 | -28 |
| 3.68 | -24 |
| 3.98 | -18 |
| 4.28 | -13 |
| 4.78 | -7 |
| 5.28 | -4 |
| 6.28 | -1 |
| 7.28 | 0 |
| 9.28 | 0 |

## C#CC[C@@H](C)Cl and CC, Cl···H

| distance (Å) | interaction energy (kJ/mol) |
| --- | --- |
| 2.65 | -4 |
| 2.85 | -9 |
| 3.05 | -10 |
| 3.25 | -9 |
| 3.45 | -8 |
| 3.75 | -6 |
| 4.05 | -5 |
| 4.55 | -3 |
| 5.05 | -2 |
| 6.05 | -1 |
| 7.05 | 0 |
| 9.05 | 0 |

## COC[SiH2]OC and c1ccncc1, Si···C

| distance (Å) | interaction energy (kJ/mol) |
| --- | --- |
| 3.58 | -11 |
| 3.78 | -17 |
| 3.98 | -18 |
| 4.18 | -17 |
| 4.38 | -16 |
| 4.68 | -12 |
| 4.98 | -10 |
| 5.48 | -6 |
| 5.98 | -4 |
| 6.98 | -2 |
| 7.98 | -1 |
| 9.98 | 0 |

## F[C@@H]1CCCO1 and CBr, C···Br

| distance (Å) | interaction energy (kJ/mol) |
| --- | --- |
| 3.42 | -10 |
| 3.62 | -17 |
| 3.82 | -18 |
| 4.02 | -18 |
| 4.22 | -16 |
| 4.52 | -12 |
| 4.82 | -10 |
| 5.32 | -6 |
| 5.82 | -4 |
| 6.82 | -2 |
| 7.82 | -1 |
| 9.82 | -1 |

## CC[S@@](C)=O and F, O···H

| distance (Å) | interaction energy (kJ/mol) |
| --- | --- |
| 1.20 | -11 |
| 1.40 | -55 |
| 1.60 | -64 |
| 1.80 | -59 |
| 2.00 | -51 |
| 2.30 | -38 |
| 2.60 | -27 |
| 3.10 | -16 |
| 3.60 | -9 |
| 4.60 | -4 |
| 5.60 | -2 |
| 7.60 | -1 |